Reaction enthalpies from bond strengths, computed (isolated molecules, 298.15 K, bond dissociation enthalpies in kcal/mol, from a machine-learned potential, ±0.6 kcal/mol)

CC(=O)c1nc2ccc(CN)cc2[nH]1 + ammonia (N) -> NCN + CC(=O)c1nc2ccccc2[nH]1; broken C-C in CC(=O)c1nc2ccc(CN)cc2[nH]1 95.9, N-H in ammonia (N) 107.2; formed C-N in NCN 81.9, C-H in CC(=O)c1nc2ccccc2[nH]1 113.1; ΔH 203.1 - 195.0 = 8.1 kcal/mol

CC(=O)c1nc2ccc(N(C)C)cc2[nH]1 + hydrogen peroxide (OO) -> CN(C)c1ccc2nc(O)[nH]c2c1 + acetic acid (CC(=O)O); broken C-C in CC(=O)c1nc2ccc(N(C)C)cc2[nH]1 105.8, O-O in hydrogen peroxide (OO) 50.1; formed C-O in CN(C)c1ccc2nc(O)[nH]c2c1 120.0, C-O in acetic acid (CC(=O)O) 109.3; ΔH 155.9 - 229.3 = -73.4 kcal/mol

CC(=O)c1nc2ccc(N)cc2[nH]1 + hydrogen chloride (Cl) -> Nc1ccc2nc(C(=O)CCl)[nH]c2c1 + hydrogen ([H][H]); broken C-H in CC(=O)c1nc2ccc(N)cc2[nH]1 95.4, Cl-H in hydrogen chloride (Cl) 103.0; formed C-Cl in Nc1ccc2nc(C(=O)CCl)[nH]c2c1 74.2, H-H in hydrogen ([H][H]) 104.1; ΔH 198.4 - 178.3 = 20.1 kcal/mol